Bond dissociation enthalpy by substituent, computed (isolated molecules, 298.15 K, from a machine-learned potential, ±2 kJ/mol):

substituent: molecule, product, bond dissociation enthalpy (kJ/mol)
- fluoro: FCOc1cccc(C2CC2)c1, [O]CF + [c]1cccc(C2CC2)c1, 411.8
- mercapto: SCOc1cccc(C2CC2)c1, [O]CS + [c]1cccc(C2CC2)c1, 416.4
- hydroxy: OCOc1cccc(C2CC2)c1, [O]CO + [c]1cccc(C2CC2)c1, 418.1
- chloro: ClCOc1cccc(C2CC2)c1, [O]CCl + [c]1cccc(C2CC2)c1, 418.4
- amino: NCOc1cccc(C2CC2)c1, NC[O] + [c]1cccc(C2CC2)c1, 419.1
- cyclopropyl: c1cc(OCC2CC2)cc(C2CC2)c1, [c]1cccc(C2CC2)c1 + [O]CC1CC1, 423.9
- tert-butyl: CC(C)(C)COc1cccc(C2CC2)c1, CC(C)(C)C[O] + [c]1cccc(C2CC2)c1, 424.3
- formyl: O=CCOc1cccc(C2CC2)c1, [O]CC=O + [c]1cccc(C2CC2)c1, 424.6
- ethyl: CCCOc1cccc(C2CC2)c1, CCC[O] + [c]1cccc(C2CC2)c1, 425.5
- isopropyl: CC(C)COc1cccc(C2CC2)c1, CC(C)C[O] + [c]1cccc(C2CC2)c1, 425.9
- methylsulfonyl: CS(=O)(=O)COc1cccc(C2CC2)c1, CS(=O)(=O)C[O] + [c]1cccc(C2CC2)c1, 430.0
- cyano: N#CCOc1cccc(C2CC2)c1, N#CC[O] + [c]1cccc(C2CC2)c1, 430.3

- isopropyl: CC(C)C(O)C(=O)CP(C)C, CC(C)C(O)[C]=O + [CH2]P(C)C, 346.0
- propargyl: C#CCC(O)C(=O)CP(C)C, C#CCC(O)[C]=O + [CH2]P(C)C, 346.6
- chloromethyl: CP(C)CC(=O)C(O)CCl, [CH2]P(C)C + O=[C]C(O)CCl, 347.4
- H: CP(C)CC(=O)CO, [CH2]P(C)C + O=[C]CO, 347.6
- silyl: CP(C)CC(=O)C(O)[SiH3], [CH2]P(C)C + O=[C]C(O)[SiH3], 348.9
- acetamido: CC(=O)NC(O)C(=O)CP(C)C, CC(=O)NC(O)[C]=O + [CH2]P(C)C, 356.9
- carboxy: CP(C)CC(=O)C(O)C(=O)O, [CH2]P(C)C + O=[C]C(O)C(=O)O, 360.4

- 2-oxopropyl: CC(=O)CBCCl, CC(=O)C[B]CCl + [H], 432.7
- bromo: ClCBBr, ClC[B]Br + [H], 433.0
- phenoxy: ClCBOc1ccccc1, ClC[B]Oc1ccccc1 + [H], 436.7
- cyano: N#CBCCl, N#C[B]CCl + [H], 440.4
- hydroxy: OBCCl, O[B]CCl + [H], 440.6
- H: BCCl, [BH]CCl + [H], 440.7
- cyanomethyl: N#CCBCCl, N#CC[B]CCl + [H], 443.1
- 4-nitrophenyl: O=[N+]([O-])c1ccc(BCCl)cc1, O=[N+]([O-])c1ccc([B]CCl)cc1 + [H], 445.0